Bond dissociation enthalpy by substituent (calculated, isolated molecules, 298.15 K, ±0.02 eV)

{"substituent": "carboxy", "molecule": "O=CCCCCCC(=O)O", "product": "O=CCC[CH]CCC(=O)O + [H]", "bond_dissociation_enthalpy_ev": 4.242}
{"substituent": "mercapto", "molecule": "O=CCCCCCS", "product": "O=CCC[CH]CCS + [H]", "bond_dissociation_enthalpy_ev": 4.275}
{"substituent": "vinyl", "molecule": "C=CCCCCCC=O", "product": "C=CCC[CH]CCC=O + [H]", "bond_dissociation_enthalpy_ev": 4.282}
{"substituent": "methoxy", "molecule": "COCCCCCC=O", "product": "COCC[CH]CCC=O + [H]", "bond_dissociation_enthalpy_ev": 4.297}
{"substituent": "ethynyl", "molecule": "C#CCCCCCC=O", "product": "C#CCC[CH]CCC=O + [H]", "bond_dissociation_enthalpy_ev": 4.314}

{"substituent": "2-oxopropyl", "molecule": "CC(=O)CC(Cl)CCN", "product": "CC(=O)CC(Cl)[CH]CN + [H]", "bond_dissociation_enthalpy_ev": 4.268}
{"substituent": "H", "molecule": "NCCCCl", "product": "NC[CH]CCl + [H]", "bond_dissociation_enthalpy_ev": 4.268}
{"substituent": "methyl", "molecule": "CC(Cl)CCN", "product": "CC(Cl)[CH]CN + [H]", "bond_dissociation_enthalpy_ev": 4.285}
{"substituent": "benzyl", "molecule": "NCCC(Cl)Cc1ccccc1", "product": "NC[CH]C(Cl)Cc1ccccc1 + [H]", "bond_dissociation_enthalpy_ev": 4.320}
{"substituent": "chloro", "molecule": "NCCC(Cl)Cl", "product": "NC[CH]C(Cl)Cl + [H]", "bond_dissociation_enthalpy_ev": 4.332}

{"substituent": "4-cyanophenyl", "molecule": "COC(O)(CC=O)c1ccc(C#N)cc1", "product": "C[O] + N#Cc1ccc([C](O)CC=O)cc1", "bond_dissociation_enthalpy_ev": 3.346}
{"substituent": "H", "molecule": "COC(O)CC=O", "product": "C[O] + O=CC[CH]O", "bond_dissociation_enthalpy_ev": 3.880}
{"substituent": "chloro", "molecule": "COC(O)(Cl)CC=O", "product": "C[O] + O=CC[C](O)Cl", "bond_dissociation_enthalpy_ev": 3.977}
{"substituent": "hydroxy", "molecule": "COC(O)(O)CC=O", "product": "C[O] + O=CC[C](O)O", "bond_dissociation_enthalpy_ev": 4.003}
{"substituent": "phenoxy", "molecule": "COC(O)(CC=O)Oc1ccccc1", "product": "C[O] + O=CC[C](O)Oc1ccccc1", "bond_dissociation_enthalpy_ev": 4.045}